Isomers (computed, isolated molecules, 298.15 K)

**C9H12FN5O3S3 (±0.3 kcal/mol)**

isomer	ΔH relative to the lowest isomer listed (kcal/mol)
CS(=O)(=O)[C@@H]1CCS[C@@H](/N=C\c2nnsn2)[C@]1(F)C(N)=O	4.2
CS(=O)(=O)[C@@H]1CCS[C@@H](/N=C/c2nnsn2)[C@]1(F)C(N)=O	2.7
CS(=O)(=O)[C@@H]1CCS[C@@H](/N=C\c2nnsn2)[C@@]1(F)C(N)=O	2.4
CS(=O)(=O)[C@@H]1CCS[C@@H](/N=C/c2nnsn2)[C@@]1(F)C(N)=O	0.0

**C3H6N2OS (±0.17 kcal/mol)**

isomer	ΔH relative to the lowest isomer listed (kcal/mol)
NC(=O)[C@@H]1C[N@]1S	1.7
NC(=O)[C@@H]1C[N@@]1S	0.0

**C10H10O4 (±0.6 kcal/mol)**

isomer	ΔH relative to the lowest isomer listed (kcal/mol)
O=C(O)[C@@H](O)/C=C\Oc1ccccc1	36.6
O=Cc1cccc(C(=O)OCCO)c1	26.1
COc1cccc(C(=O)CC(=O)O)c1	21.6
O=C(O)COC(=O)Cc1ccccc1	8.1
O=C(O)CC(=O)OCc1ccccc1	7.1
CCOC(=O)c1cccc(C(=O)O)c1	0.0